Bond lengths and angles, calculated (gas phase, atoms numbered as in the SMILES, hydrogens last)

**C/C=C\c1cccc(C)c1**

bond: length (Å)
C1-C2: 1.497
C2=C3: 1.340
C3-C4: 1.472
C4:C5: 1.397
C5:C6: 1.390
C6:C7: 1.389
C7:C8: 1.395
C8-C9: 1.503
C8:C10: 1.391
C10:C4: 1.399
C1-H11: 1.090
C1-H12: 1.092
C1-H13: 1.087
C2-H14: 1.084
C3-H15: 1.084
C5-H16: 1.080
C6-H17: 1.081
C7-H18: 1.082
C9-H19: 1.088
C9-H20: 1.089
C9-H21: 1.091
C10-H22: 1.084

angle: value (degrees)
C1-C2-C3: 127.4
C2-C3-C4: 127.5
C3-C4-C5: 122.7
C3-C4-C10: 118.9
C5-C4-C10: 118.4
C4-C5-C6: 120.2
C5-C6-C7: 120.5
C6-C7-C8: 120.5
C7-C8-C9: 120.7
C7-C8-C10: 118.4
C9-C8-C10: 120.8
C8-C10-C4: 122.0

**O=C=C(CCO)CC(F)F**

bond: length (Å)
O1=C2: 1.162
C2=C3: 1.317
C3-C4: 1.512
C4-C5: 1.524
C5-O6: 1.410
C3-C7: 1.509
C7-C8: 1.508
C8-F9: 1.358
C8-F10: 1.364
C4-H11: 1.094
C4-H12: 1.090
C5-H13: 1.094
C5-H14: 1.089
O6-H15: 0.960
C7-H16: 1.091
C7-H17: 1.090
C8-H18: 1.089

angle: value (degrees)
O1-C2-C3: 178.5
C2-C3-C4: 118.7
C2-C3-C7: 120.1
C4-C3-C7: 121.2
C3-C4-C5: 113.1
C4-C5-O6: 112.3
C3-C7-C8: 113.7
C7-C8-F9: 109.8
C7-C8-F10: 110.8
F9-C8-F10: 106.7

**C(=N/[C@@H]1CCCCCCN1)/[C@@H]1CCNN1**

bond: length (Å)
C1=N2: 1.270
N2-C3: 1.464
C3-C4: 1.530
C4-C5: 1.533
C5-C6: 1.528
C6-C7: 1.528
C7-C8: 1.533
C8-C9: 1.528
C9-N10: 1.461
C1-C11: 1.506
C11-C12: 1.542
C12-C13: 1.528
C13-N14: 1.462
N14-N15: 1.434
N10-C3: 1.447
N15-C11: 1.495
C1-H16: 1.094
C3-H17: 1.094
C4-H18: 1.092
C4-H19: 1.091
C5-H20: 1.092
C5-H21: 1.092
C6-H22: 1.093
C6-H23: 1.095
C7-H24: 1.092
C7-H25: 1.092
C8-H26: 1.092
C8-H27: 1.091
C9-H28: 1.091
C9-H29: 1.094
N10-H30: 1.010
C11-H31: 1.087
C12-H32: 1.090
C12-H33: 1.089
C13-H34: 1.088
C13-H35: 1.091
N14-H36: 1.013
N15-H37: 1.014

angle: value (degrees)
N2-C1-C11: 129.9
C1-N2-C3: 120.6
N2-C3-C4: 108.6
N2-C3-N10: 111.6
C4-C3-N10: 113.3
C3-C4-C5: 113.6
C4-C5-C6: 115.6
C5-C6-C7: 117.5
C6-C7-C8: 114.8
C7-C8-C9: 114.3
C8-C9-N10: 113.9
C9-N10-C3: 118.0
C1-C11-C12: 111.5
C1-C11-N15: 109.2

**C(=N\[C@@H]1CCCCCCN1)/[C@@H]1CCNN1**

bond: length (Å)
C1=N2: 1.267
N2-C3: 1.468
C3-C4: 1.521
C4-C5: 1.525
C5-C6: 1.532
C6-C7: 1.537
C7-C8: 1.529
C8-C9: 1.524
C9-N10: 1.469
C1-C11: 1.504
C11-C12: 1.529
C12-C13: 1.541
C13-N14: 1.479
N14-N15: 1.432
N10-C3: 1.447
N15-C11: 1.478
C1-H16: 1.097
C3-H17: 1.099
C4-H18: 1.092
C4-H19: 1.091
C5-H20: 1.093
C5-H21: 1.093
C6-H22: 1.088
C6-H23: 1.092
C7-H24: 1.094
C7-H25: 1.091
C8-H26: 1.094
C8-H27: 1.093
C9-H28: 1.091
C9-H29: 1.093
N10-H30: 1.009
C11-H31: 1.091
C12-H32: 1.086
C12-H33: 1.089
C13-H34: 1.089
C13-H35: 1.088
N14-H36: 1.012
N15-H37: 1.013

angle: value (degrees)
N2-C1-C11: 122.2
C1-N2-C3: 117.0
N2-C3-C4: 107.6
N2-C3-N10: 110.8
C4-C3-N10: 112.8
C3-C4-C5: 115.9
C4-C5-C6: 117.1
C5-C6-C7: 114.9
C6-C7-C8: 114.6
C7-C8-C9: 116.8
C8-C9-N10: 112.6
C9-N10-C3: 116.3
C1-C11-C12: 113.7
C1-C11-N15: 105.7

**C[Si](C)(C)[C@@H]1C[C@H]1/C=C\C1CC1**

bond: length (Å)
C1-Si2: 1.869
Si2-C3: 1.869
Si2-C4: 1.870
Si2-C5: 1.857
C5-C6: 1.509
C6-C7: 1.502
C7-C8: 1.471
C8=C9: 1.338
C9-C10: 1.487
C10-C11: 1.505
C11-C12: 1.503
C7-C5: 1.526
C12-C10: 1.505
C1-H13: 1.091
C1-H14: 1.091
C1-H15: 1.091
C3-H16: 1.091
C3-H17: 1.091
C3-H18: 1.091
C4-H19: 1.091
C4-H20: 1.091
C4-H21: 1.091
C5-H22: 1.086
C6-H23: 1.081
C6-H24: 1.081
C7-H25: 1.080
C8-H26: 1.086
C9-H27: 1.084
C10-H28: 1.083
C11-H29: 1.080
C11-H30: 1.080
C12-H31: 1.080
C12-H32: 1.079

angle: value (degrees)
C1-Si2-C3: 109.7
C1-Si2-C4: 109.6
C1-Si2-C5: 109.1
C3-Si2-C4: 109.6
C3-Si2-C5: 109.4
C4-Si2-C5: 109.4
Si2-C5-C6: 121.9
Si2-C5-C7: 120.5
C6-C5-C7: 59.3
C5-C6-C7: 60.9
C6-C7-C8: 118.9
C6-C7-C5: 59.8
C8-C7-C5: 118.4
C7-C8-C9: 126.0

**O=C(O)N(B(O)O)c1ccccc1**

bond: length (Å)
O1=C2: 1.218
C2-O3: 1.341
C2-N4: 1.366
N4-B5: 1.466
B5-O6: 1.359
B5-O7: 1.349
N4-C8: 1.439
C8:C9: 1.388
C9:C10: 1.390
C10:C11: 1.391
C11:C12: 1.391
C12:C13: 1.390
C13:C8: 1.388
O3-H14: 0.964
O6-H15: 0.959
O7-H16: 0.971
C9-H17: 1.081
C10-H18: 1.080
C11-H19: 1.080
C12-H20: 1.081
C13-H21: 1.081

angle: value (degrees)
O1-C2-O3: 121.8
O1-C2-N4: 125.1
O3-C2-N4: 113.1
C2-N4-B5: 120.6
C2-N4-C8: 119.4
B5-N4-C8: 120.0
N4-B5-O6: 115.7
N4-B5-O7: 122.4
O6-B5-O7: 121.9
N4-C8-C9: 119.7
N4-C8-C13: 119.7
C9-C8-C13: 120.6
C8-C9-C10: 119.6
C9-C10-C11: 120.1